Enthalpies of homolysis (calculated, gas phase, 298.15 K, some bonds left out, from a machine-learned potential, ±0.5 kcal/mol)

Cn1ccc(N(CC(=O)O)C(CO)[N+](=O)[O-])n1:

bond	radicals formed	enthalpy of homolysis (kcal/mol)
C-H	Cn1c[c]c(N(CC(=O)O)C(CO)[N+](=O)[O-])n1 + [H]	120.8
C-H	Cn1[c]cc(N(CC(=O)O)C(CO)[N+](=O)[O-])n1 + [H]	119.5
C-O	Cn1ccc(N(C[C]=O)C(CO)[N+](=O)[O-])n1 + [OH]	111.1
O-H	Cn1ccc(N(CC(=O)O)C(C[O])[N+](=O)[O-])n1 + [H]	110.1
C-N	Cn1cc[c]n1 + O=C(O)C[N]C(CO)[N+](=O)[O-]	109.2
C-O	[CH2]C(N(CC(=O)O)c1ccn(C)n1)[N+](=O)[O-] + [OH]	96.5
C-H	Cn1ccc(N(CC(=O)O)C([CH]O)[N+](=O)[O-])n1 + [H]	93.8
C-H	[CH2]n1ccc(N(CC(=O)O)C(CO)[N+](=O)[O-])n1 + [H]	93.7
C-H	Cn1ccc(N(CC(=O)O)[C](CO)[N+](=O)[O-])n1 + [H]	93.6
C-H	Cn1ccc(N([CH]C(=O)O)C(CO)[N+](=O)[O-])n1 + [H]	89.9
C-C	[CH2]N(c1ccn(C)n1)C(CO)[N+](=O)[O-] + O=[C]O	87.9
C-N	[CH3] + O=C(O)CN(C1=N[N]C=C1)C(CO)[N+](=O)[O-]	81.5
C-C	Cn1ccc(N([CH][N+](=O)[O-])CC(=O)O)n1 + [CH2]O	78.4
C-N	Cn1ccc([N]CC(=O)O)n1 + O=[N+]([O-])[CH]CO	75.7
C-N	Cn1ccc([N]C(CO)[N+](=O)[O-])n1 + [CH2]C(=O)O	71.3

Cn1ccc(O)n1:

bond	radicals formed	enthalpy of homolysis (kcal/mol)
C-H	Cn1c[c]c(O)n1 + [H]	121.9
C-H	Cn1[c]cc(O)n1 + [H]	119.1
C-O	Cn1cc[c]n1 + [OH]	117.2
C-H	[CH2]n1ccc(O)n1 + [H]	93.3
O-H	Cn1ccc([O])n1 + [H]	86.6
C-N	[CH3] + OC1=N[N]C=C1	84.7

Cn1cccc1CCO:

bond	radicals formed	enthalpy of homolysis (kcal/mol)
C-H	Cn1[c]ccc1CCO + [H]	119.6
C-H	Cn1c[c]cc1CCO + [H]	119.4
C-H	Cn1cc[c]c1CCO + [H]	119.2
C-C	Cn1[c]ccc1 + [CH2]CO	112.0
O-H	Cn1cccc1CC[O] + [H]	106.1
C-O	[CH2]Cc1cccn1C + [OH]	95.7
C-H	Cn1cccc1C[CH]O + [H]	94.0
C-H	[CH2]n1cccc1CCO + [H]	93.2
C-H	Cn1cccc1[CH]CO + [H]	87.7
C-N	[CH3] + OCCC1=CC=C[N]1	76.8
C-C	[CH2]c1cccn1C + [CH2]O	72.5